Vibrations, calculated (isolated molecules, harmonic):

**C=C/C=C(/C(=O)CC(C)=O)c1ccc(Cl)cc1, C14H13ClO2**

Frequencies (harmonic, cm-1): 24, 35, 50, 62, 82, 88, 122, 132, 157, 165, 178, 216, 283, 302, 313, 338, 370, 388, 414, 465, 480, 485, 524, 573, 600, 636, 658, 684, 719, 739, 780, 830, 848, 854, 891, 942, 944, 961, 970, 978, 988, 1002, 1027, 1034, 1038, 1118, 1119, 1152, 1183, 1197, 1202, 1222, 1267, 1292, 1321, 1326, 1333, 1374, 1396, 1424, 1448, 1458, 1470, 1484, 1529, 1606, 1623, 1646, 1670, 1747, 1774, 3033, 3057, 3106, 3112, 3150, 3163, 3164, 3176, 3178, 3193, 3211, 3213, 3247
Zero-point energy: 608.6 kJ/mol
Entropy at 298.15 K (vibrations below 60 cm^-1 counted as 60): 556.0 J/(mol K)
Rotational constants (GHz): 0.547, 0.308, 0.229

**C=C/C=C(\C(=O)CC(C)=O)c1ccc(Cl)cc1, C14H13ClO2**

Frequencies (harmonic, cm-1): 29, 38, 55, 66, 75, 82, 130, 137, 156, 161, 186, 240, 277, 293, 318, 333, 357, 410, 416, 440, 467, 497, 514, 558, 584, 637, 665, 690, 729, 739, 760, 833, 847, 851, 900, 932, 946, 950, 969, 977, 988, 1001, 1028, 1032, 1036, 1120, 1121, 1149, 1198, 1199, 1209, 1222, 1286, 1295, 1319, 1324, 1333, 1366, 1397, 1426, 1445, 1456, 1470, 1483, 1528, 1606, 1622, 1645, 1671, 1741, 1773, 3034, 3060, 3106, 3113, 3134, 3145, 3164, 3176, 3192, 3211, 3214, 3220, 3246
Zero-point energy: 608.6 kJ/mol
Entropy at 298.15 K (vibrations below 60 cm^-1 counted as 60): 555.9 J/(mol K)
Rotational constants (GHz): 0.673, 0.259, 0.221

**O=C(N[C@]12CCC[C@H]3NCCCC[C@]31CC2)c1cnc[nH]1, C16H24N4O**

Frequencies (harmonic, cm-1): 26, 45, 54, 82, 113, 136, 157, 175, 196, 209, 218, 259, 272, 299, 343, 344, 368, 375, 391, 418, 438, 449, 483, 499, 515, 523, 567, 601, 609, 632, 649, 693, 709, 729, 752, 780, 805, 812, 845, 851, 861, 862, 872, 884, 904, 911, 928, 938, 951, 968, 985, 1005, 1020, 1028, 1042, 1048, 1072, 1094, 1098, 1101, 1107, 1132, 1148, 1159, 1178, 1196, 1207, 1216, 1223, 1225, 1231, 1239, 1248, 1271, 1273, 1284, 1292, 1304, 1312, 1324, 1353, 1356, 1362, 1366, 1376, 1382, 1390, 1393, 1400, 1444, 1457, 1480, 1486, 1492, 1492, 1496, 1504, 1510, 1513, 1514, 1519, 1534, 1542, 1602, 1712, 2958, 3015, 3031, 3034, 3041, 3046, 3066, 3067, 3075, 3077, 3080, 3082, 3090, 3092, 3105, 3118, 3122, 3138, 3164, 3240, 3267, 3525, 3644, 3661
Zero-point energy: 1040.6 kJ/mol
Entropy at 298.15 K (vibrations below 60 cm^-1 counted as 60): 561.4 J/(mol K)
Rotational constants (GHz): 0.693, 0.179, 0.169